**Electron affinities of radicals (computed, gas phase, 298.15 K, machine-learned potential, ±2 kJ/mol)**

radical: anion, electron affinity (kJ/mol)
- [O]Cn1cc(C(=NO)C(F)(F)F)cn1: [O-]Cn1cc(C(=NO)C(F)(F)F)cn1, 307
- [O]N=C(c1cnn(CO)c1)C(F)(F)F: [O-]N=C(c1cnn(CO)c1)C(F)(F)F, 249
- [CH2]C(=O)NCOC(=O)C1(Cl)Sc2cn[nH]c21: [CH2-]C(=O)NCOC(=O)C1(Cl)Sc2cn[nH]c21, 264
- CC(=O)[N]COC(=O)C1(Cl)Sc2cn[nH]c21: CC(=O)[N-]COC(=O)C1(Cl)Sc2cn[nH]c21, 381
- CC(=O)NCOC(=O)C1(Cl)SC2=C1[N]N=C2: CC(=O)NCOC(=O)C1(Cl)Sc2cn[n-]c21, 320
- CC(C)c1ccc([O])cc1: CC(C)c1ccc([O-])cc1, 211
- [CH2]C(=O)PCc1ccc(OC)cc1: [CH2-]C(=O)PCc1ccc(OC)cc1, 227